Vibrations of C=C[C@H](OC=N)[C@@H]1CO1, C6H9NO2, calculated (isolated molecules, harmonic):

Frequencies (harmonic, cm-1): 54, 80, 97, 180, 210, 235, 288, 320, 448, 497, 569, 697, 726, 828, 836, 885, 925, 952, 968, 1006, 1027, 1041, 1085, 1100, 1120, 1141, 1163, 1190, 1281, 1315, 1316, 1351, 1379, 1404, 1440, 1459, 1532, 1684, 1704, 3062, 3120, 3132, 3160, 3166, 3187, 3218, 3255, 3539
Zero-point energy: 92.0 kcal/mol
Entropy at 298.15 K (vibrations below 60 cm^-1 counted as 60): 395.9 J/(mol K)
Rotational constants (GHz): 2.112, 1.413, 0.971